Conformers of C#C[C@@H]1[C@@H](SCn2cccc2OC)CC[C@@H]1B(O)O (calculated, gas phase, atoms numbered as in the SMILES, hydrogens last, ±0.1 kcal/mol)

conformer: shape | relative energy (kcal/mol)
- 1: C3-C4-S5-C6 -72°; C4-S5-C6-N7 -64°; S5-C6-N7-C8 95°; C10-C11-O12-C13 -2°; C15-C16-B17-O18 -85° | 0.00
- 2: C3-C4-S5-C6 -83°; C4-S5-C6-N7 62°; S5-C6-N7-C8 67°; C10-C11-O12-C13 1°; C15-C16-B17-O18 94° | 0.33
- 3: C3-C4-S5-C6 -172°; C4-S5-C6-N7 55°; S5-C6-N7-C8 64°; C10-C11-O12-C13 -1°; C15-C16-B17-O18 87° | 0.56
- 4: C3-C4-S5-C6 -70°; C4-S5-C6-N7 -68°; S5-C6-N7-C8 93°; C10-C11-O12-C13 -1°; C15-C16-B17-O18 -178° | 4.29
- 5: C3-C4-S5-C6 -120°; C4-S5-C6-N7 74°; S5-C6-N7-C8 79°; C10-C11-O12-C13 -5°; C15-C16-B17-O18 -41° | 5.71